## Calculated conformers (gas phase, atoms numbered as in the SMILES, hydrogens last, ±0.004 eV)

### C=CC/C=N\C(=O)CO

conformer: shape | ΔE (eV)
1: C1-C2-C3-C4 -111°; C2-C3-C4-N5 -99°; C4-N5-C6-O7 68°; N5-C6-C8-O9 -179°; C6-C8-O9-H18 5°; hydrogen bond O9-H···O7 2.04 Å | 0.000
2: C1-C2-C3-C4 113°; C2-C3-C4-N5 -64°; C4-N5-C6-O7 -69°; N5-C6-C8-O9 -176°; C6-C8-O9-H18 -11°; hydrogen bond O9-H···O7 2.06 Å | 0.016
3: C1-C2-C3-C4 15°; C2-C3-C4-N5 -111°; C4-N5-C6-O7 -85°; N5-C6-C8-O9 176°; C6-C8-O9-H18 -2°; hydrogen bond O9-H···O7 2.04 Å | 0.019
4: C1-C2-C3-C4 -114°; C2-C3-C4-N5 -119°; C4-N5-C6-O7 -79°; N5-C6-C8-O9 178°; C6-C8-O9-H18 -4°; hydrogen bond O9-H···O7 2.04 Å | 0.024
5: C1-C2-C3-C4 -111°; C2-C3-C4-N5 -118°; C4-N5-C6-O7 -82°; N5-C6-C8-O9 177°; C6-C8-O9-H18 -2°; hydrogen bond O9-H···O7 2.04 Å | 0.025

### C=CC/C=N/C(=O)C[Si](C)(C)C

1: C1-C2-C3-C4 113°; C2-C3-C4-N5 114°; C4-N5-C6-O7 -51°; N5-C6-C8-Si9 91°; C6-C8-Si9-C10 -62° | 0.000
2: C1-C2-C3-C4 -125°; C2-C3-C4-N5 0°; C4-N5-C6-O7 -48°; N5-C6-C8-Si9 81°; C6-C8-Si9-C10 168° | 0.001
3: C1-C2-C3-C4 -115°; C2-C3-C4-N5 -117°; C4-N5-C6-O7 51°; N5-C6-C8-Si9 -82°; C6-C8-Si9-C10 73° | 0.002
4: C1-C2-C3-C4 112°; C2-C3-C4-N5 110°; C4-N5-C6-O7 -51°; N5-C6-C8-Si9 -92°; C6-C8-Si9-C10 61° | 0.010
5: C1-C2-C3-C4 14°; C2-C3-C4-N5 -117°; C4-N5-C6-O7 52°; N5-C6-C8-Si9 -85°; C6-C8-Si9-C10 70° | 0.018

### C=CC/C=N\C(=O)C[Si](C)(C)C

1: C1-C2-C3-C4 -112°; C2-C3-C4-N5 -100°; C4-N5-C6-O7 66°; N5-C6-C8-Si9 -93°; C6-C8-Si9-C10 56° | 0.000
2: C1-C2-C3-C4 110°; C2-C3-C4-N5 117°; C4-N5-C6-O7 74°; N5-C6-C8-Si9 -88°; C6-C8-Si9-C10 -176° | 0.030
3: C1-C2-C3-C4 -112°; C2-C3-C4-N5 -115°; C4-N5-C6-O7 -74°; N5-C6-C8-Si9 90°; C6-C8-Si9-C10 -176° | 0.032
4: C1-C2-C3-C4 -121°; C2-C3-C4-N5 126°; C4-N5-C6-O7 73°; N5-C6-C8-Si9 -89°; C6-C8-Si9-C10 -61° | 0.032
5: C1-C2-C3-C4 114°; C2-C3-C4-N5 -88°; C4-N5-C6-O7 -74°; N5-C6-C8-Si9 79°; C6-C8-Si9-C10 164° | 0.037

### C=CC/C=N/C(=O)Cc1ccc(C)cc1

1: C1-C2-C3-C4 -14°; C2-C3-C4-N5 118°; C4-N5-C6-O7 -63°; N5-C6-C8-C9 -62°; C6-C8-C9-C10 -70° | 0.000
2: C1-C2-C3-C4 115°; C2-C3-C4-N5 112°; C4-N5-C6-O7 -69°; N5-C6-C8-C9 -56°; C6-C8-C9-C10 -75° | 0.024
3: C1-C2-C3-C4 122°; C2-C3-C4-N5 -117°; C4-N5-C6-O7 85°; N5-C6-C8-C9 72°; C6-C8-C9-C10 74° | 0.039
4: C1-C2-C3-C4 -115°; C2-C3-C4-N5 -117°; C4-N5-C6-O7 -78°; N5-C6-C8-C9 -71°; C6-C8-C9-C10 -72° | 0.043